# Effects of one substituent, computed (isolated molecules, 298.15 K, from a machine-learned potential, ±0.02 eV)

## Bond dissociation enthalpy

{"substituent": "isopropyl", "molecule": "CC(C)CNCCO", "product": "CC(C)C[N]CCO + [H]", "bond_dissociation_enthalpy_ev": 4.055}
{"substituent": "aminomethyl", "molecule": "NCCNCCO", "product": "NCC[N]CCO + [H]", "bond_dissociation_enthalpy_ev": 4.063}
{"substituent": "H", "molecule": "CNCCO", "product": "C[N]CCO + [H]", "bond_dissociation_enthalpy_ev": 4.079}
{"substituent": "hydroxymethyl", "molecule": "OCCNCCO", "product": "OCC[N]CCO + [H]", "bond_dissociation_enthalpy_ev": 4.079}
{"substituent": "carbamoyl", "molecule": "NC(=O)CNCCO", "product": "NC(=O)C[N]CCO + [H]", "bond_dissociation_enthalpy_ev": 4.095}
{"substituent": "methylsulfonyl", "molecule": "CS(=O)(=O)CNCCO", "product": "CS(=O)(=O)C[N]CCO + [H]", "bond_dissociation_enthalpy_ev": 4.098}
{"substituent": "phenyl", "molecule": "OCCNCc1ccccc1", "product": "OCC[N]Cc1ccccc1 + [H]", "bond_dissociation_enthalpy_ev": 4.114}
{"substituent": "vinyl", "molecule": "C=CCNCCO", "product": "C=CC[N]CCO + [H]", "bond_dissociation_enthalpy_ev": 4.116}
{"substituent": "formyl", "molecule": "O=CCNCCO", "product": "O=CC[N]CCO + [H]", "bond_dissociation_enthalpy_ev": 4.156}
{"substituent": "trifluoromethyl", "molecule": "OCCNCC(F)(F)F", "product": "OCC[N]CC(F)(F)F + [H]", "bond_dissociation_enthalpy_ev": 4.157}
{"substituent": "methylthio", "molecule": "CSCNCCO", "product": "CSC[N]CCO + [H]", "bond_dissociation_enthalpy_ev": 4.159}
{"substituent": "hydroxy", "molecule": "OCCNCO", "product": "OCC[N]CO + [H]", "bond_dissociation_enthalpy_ev": 4.176}
{"substituent": "ethynyl", "molecule": "C#CCNCCO", "product": "C#CC[N]CCO + [H]", "bond_dissociation_enthalpy_ev": 4.181}
{"substituent": "mercapto", "molecule": "OCCNCS", "product": "OCC[N]CS + [H]", "bond_dissociation_enthalpy_ev": 4.200}
{"substituent": "cyano", "molecule": "N#CCNCCO", "product": "N#CC[N]CCO + [H]", "bond_dissociation_enthalpy_ev": 4.210}
{"substituent": "acetoxy", "molecule": "CC(=O)OCNCCO", "product": "CC(=O)OC[N]CCO + [H]", "bond_dissociation_enthalpy_ev": 4.252}
{"substituent": "dimethylamino", "molecule": "CN(C)CNCCO", "product": "CN(C)C[N]CCO + [H]", "bond_dissociation_enthalpy_ev": 4.262}
{"substituent": "methoxycarbonyl", "molecule": "COC(=O)CNCCO", "product": "COC(=O)C[N]CCO + [H]", "bond_dissociation_enthalpy_ev": 4.267}
{"substituent": "chloro", "molecule": "OCCNCCl", "product": "OCC[N]CCl + [H]", "bond_dissociation_enthalpy_ev": 4.299}
{"substituent": "fluoro", "molecule": "OCCNCF", "product": "OCC[N]CF + [H]", "bond_dissociation_enthalpy_ev": 4.308}

## Hydrolysis of the C(=O)-N bond with O

{"substituent": "methyl", "molecule": "CCC(=O)Nc1cccc(-c2ccccc2)c1", "product": "CCC(=O)O + Nc1cccc(-c2ccccc2)c1", "reaction_enthalpy_ev": 0.060}
{"substituent": "H", "molecule": "CC(=O)Nc1cccc(-c2ccccc2)c1", "product": "CC(=O)O + Nc1cccc(-c2ccccc2)c1", "reaction_enthalpy_ev": 0.061}
{"substituent": "ethyl", "molecule": "CCCC(=O)Nc1cccc(-c2ccccc2)c1", "product": "CCCC(=O)O + Nc1cccc(-c2ccccc2)c1", "reaction_enthalpy_ev": 0.081}
{"substituent": "hydroxymethyl", "molecule": "O=C(CCO)Nc1cccc(-c2ccccc2)c1", "product": "Nc1cccc(-c2ccccc2)c1 + O=C(O)CCO", "reaction_enthalpy_ev": 0.099}
{"substituent": "hydroxy", "molecule": "O=C(CO)Nc1cccc(-c2ccccc2)c1", "product": "Nc1cccc(-c2ccccc2)c1 + O=C(O)CO", "reaction_enthalpy_ev": 0.121}
{"substituent": "vinyl", "molecule": "C=CCC(=O)Nc1cccc(-c2ccccc2)c1", "product": "C=CCC(=O)O + Nc1cccc(-c2ccccc2)c1", "reaction_enthalpy_ev": 0.135}
{"substituent": "aminomethyl", "molecule": "NCCC(=O)Nc1cccc(-c2ccccc2)c1", "product": "NCCC(=O)O + Nc1cccc(-c2ccccc2)c1", "reaction_enthalpy_ev": 0.158}
{"substituent": "amino", "molecule": "NCC(=O)Nc1cccc(-c2ccccc2)c1", "product": "NCC(=O)O + Nc1cccc(-c2ccccc2)c1", "reaction_enthalpy_ev": 0.186}
{"substituent": "formyl", "molecule": "O=CCC(=O)Nc1cccc(-c2ccccc2)c1", "product": "Nc1cccc(-c2ccccc2)c1 + O=CCC(=O)O", "reaction_enthalpy_ev": 0.210}
{"substituent": "mercapto", "molecule": "O=C(CS)Nc1cccc(-c2ccccc2)c1", "product": "Nc1cccc(-c2ccccc2)c1 + O=C(O)CS", "reaction_enthalpy_ev": 0.211}
{"substituent": "methylthio", "molecule": "CSCC(=O)Nc1cccc(-c2ccccc2)c1", "product": "CSCC(=O)O + Nc1cccc(-c2ccccc2)c1", "reaction_enthalpy_ev": 0.228}
{"substituent": "ethynyl", "molecule": "C#CCC(=O)Nc1cccc(-c2ccccc2)c1", "product": "C#CCC(=O)O + Nc1cccc(-c2ccccc2)c1", "reaction_enthalpy_ev": 0.242}
{"substituent": "cyano", "molecule": "N#CCC(=O)Nc1cccc(-c2ccccc2)c1", "product": "N#CCC(=O)O + Nc1cccc(-c2ccccc2)c1", "reaction_enthalpy_ev": 0.244}
{"substituent": "bromo", "molecule": "O=C(CBr)Nc1cccc(-c2ccccc2)c1", "product": "Nc1cccc(-c2ccccc2)c1 + O=C(O)CBr", "reaction_enthalpy_ev": 0.259}
{"substituent": "chloro", "molecule": "O=C(CCl)Nc1cccc(-c2ccccc2)c1", "product": "Nc1cccc(-c2ccccc2)c1 + O=C(O)CCl", "reaction_enthalpy_ev": 0.263}
{"substituent": "methoxy", "molecule": "COCC(=O)Nc1cccc(-c2ccccc2)c1", "product": "COCC(=O)O + Nc1cccc(-c2ccccc2)c1", "reaction_enthalpy_ev": 0.264}
{"substituent": "fluoro", "molecule": "O=C(CF)Nc1cccc(-c2ccccc2)c1", "product": "Nc1cccc(-c2ccccc2)c1 + O=C(O)CF", "reaction_enthalpy_ev": 0.277}

## Proton affinity

{"substituent": "cyano", "molecule": "N#Cc1cc(C#N)on1", "product": "N#Cc1cc(C#N)o[nH+]1", "proton_affinity_ev": 7.602}
{"substituent": "trifluoromethyl", "molecule": "N#Cc1cc(C(F)(F)F)on1", "product": "N#Cc1cc(C(F)(F)F)o[nH+]1", "proton_affinity_ev": 7.746}
{"substituent": "difluoromethyl", "molecule": "N#Cc1cc(C(F)F)on1", "product": "N#Cc1cc(C(F)F)o[nH+]1", "proton_affinity_ev": 7.934}
{"substituent": "carbamoyl", "molecule": "N#Cc1cc(C(N)=O)on1", "product": "N#Cc1cc(C(N)=O)o[nH+]1", "proton_affinity_ev": 8.020}
{"substituent": "bromo", "molecule": "N#Cc1cc(Br)on1", "product": "N#Cc1cc(Br)o[nH+]1", "proton_affinity_ev": 8.093}
{"substituent": "H", "molecule": "N#Cc1ccon1", "product": "N#Cc1cco[nH+]1", "proton_affinity_ev": 8.109}
{"substituent": "fluoromethyl", "molecule": "N#Cc1cc(CF)on1", "product": "N#Cc1cc(CF)o[nH+]1", "proton_affinity_ev": 8.146}
{"substituent": "hydroxy", "molecule": "N#Cc1cc(O)on1", "product": "N#Cc1cc(O)o[nH+]1", "proton_affinity_ev": 8.290}
{"substituent": "mercapto", "molecule": "N#Cc1cc(S)on1", "product": "N#Cc1cc(S)o[nH+]1", "proton_affinity_ev": 8.308}
{"substituent": "hydroxymethyl", "molecule": "N#Cc1cc(CO)on1", "product": "N#Cc1cc(CO)o[nH+]1", "proton_affinity_ev": 8.387}
{"substituent": "methyl", "molecule": "Cc1cc(C#N)no1", "product": "Cc1cc(C#N)[nH+]o1", "proton_affinity_ev": 8.391}
{"substituent": "aminomethyl", "molecule": "N#Cc1cc(CN)on1", "product": "N#Cc1cc(CN)o[nH+]1", "proton_affinity_ev": 8.497}
{"substituent": "cyclopropyl", "molecule": "N#Cc1cc(C2CC2)on1", "product": "N#Cc1cc(C2CC2)o[nH+]1", "proton_affinity_ev": 8.595}
{"substituent": "4-aminophenyl", "molecule": "N#Cc1cc(-c2ccc(N)cc2)on1", "product": "N#Cc1cc(-c2ccc(N)cc2)o[nH+]1", "proton_affinity_ev": 8.966}
{"substituent": "dimethylamino", "molecule": "CN(C)c1cc(C#N)no1", "product": "CN(C)c1cc(C#N)[nH+]o1", "proton_affinity_ev": 9.042}